# Reaction thermochemistry, computed (isolated molecules, 298.15 K, ±3 kJ/mol)

reaction                               type                                           heat of reaction (kJ/mol)  ΔG (kJ/mol)  log10 K
C=CC1(C)SC1C#N + O = CC(O)C1(C)SC1C#N  addition of water to the C=C bond              -62                        -13          2.4
O=COc1ncncn1 + O = O=CO + Oc1ncncn1    hydrolysis of the C(=O)-O bond                 -41                        -43          7.5
CCC(=O)C=CCCN + Cl = CCC(=O)CC(Cl)CCN  addition of hydrogen chloride to the C=C bond  -59                        -13          2.2